Computed forces (±0.009 eV/Å), one bond to hydrogen stretched or pressed. Atoms in the order of the SMILES, hydrogens last

| molecule | bond | relaxed length (Å) | length (Å) | force on H, away from its neighbour (eV/Å) | energy above the relaxed shape (eV) |
| --- | --- | --- | --- | --- | --- |
| CC(=O)C[C@H]1CC[C@H](CCO)C1 | C1–H13 | 1.10 | 1.01 | 3.67 | 0.15 |